**Conformers (calculated, gas phase, atoms numbered as in the SMILES, hydrogens last, from a machine-learned potential, ±0.1 kcal/mol)**

NNc1ccccc1C#C[C@@H]1CCCCc2occc21:

conformer,shape,relative energy (kcal/mol)
1,H21-N1-N2-C3 82°; N1-N2-C3-C4 -23°,0.00
2,H21-N1-N2-C3 -83°; N1-N2-C3-C4 25°,0.40
3,H21-N1-N2-C3 37°; N1-N2-C3-C4 23°,0.89
4,H21-N1-N2-C3 36°; N1-N2-C3-C4 24°,0.90
5,H21-N1-N2-C3 -84°; N1-N2-C3-C4 26°,1.90

O=C(Nc1cnccn1)c1cnc(S(=O)(=O)NC2CC2)[nH]1:

conformer,shape,relative energy (kcal/mol)
1,O1-C2-N3-C4 1°; C2-N3-C4-C5 3°; O1-C2-C10-C11 -175°; N12-C13-S14-O15 175°; C13-S14-N17-C18 -105°,0.00
2,O1-C2-N3-C4 178°; C2-N3-C4-C5 -179°; O1-C2-C10-C11 0°; N12-C13-S14-O15 -162°; C13-S14-N17-C18 -53°; hydrogen bond N21-H···N9 1.77 Å,2.34
3,O1-C2-N3-C4 0°; C2-N3-C4-C5 9°; O1-C2-C10-C11 21°; N12-C13-S14-O15 66°; C13-S14-N17-C18 -55°,2.54
4,O1-C2-N3-C4 0°; C2-N3-C4-C5 0°; O1-C2-C10-C11 -179°; N12-C13-S14-O15 -56°; C13-S14-N17-C18 177°,2.86